**Computed isomers (gas phase, 298.15 K)**

C9H11FO (±0.009 eV):

{"isomer": "C#CC[C@@H](C=C)OC/C=C\\F", "relative_enthalpy_ev": 0.000}
{"isomer": "C#CC[C@@H](C=C)OC/C=C/F", "relative_enthalpy_ev": 0.018}

C9H9F3N2O (±0.011 eV):

{"isomer": "Nc1ccc([C@@H]2C[N@@]2OC(F)(F)F)cc1", "relative_enthalpy_ev": 0.000}
{"isomer": "Nc1ccc([C@@H]2C[N@]2OC(F)(F)F)cc1", "relative_enthalpy_ev": 0.078}

C4H3F3O (±0.016 eV):

{"isomer": "O=C=CCC(F)(F)F", "relative_enthalpy_ev": 0.000}
{"isomer": "O=C/C=C/C(F)(F)F", "relative_enthalpy_ev": 0.109}
{"isomer": "O=C1C[C@@H]1C(F)(F)F", "relative_enthalpy_ev": 0.945}
{"isomer": "CC#COC(F)(F)F", "relative_enthalpy_ev": 1.558}

C10H14ClFN2O2 (±0.03 eV):

{"isomer": "CCO[C@@]12CCO[C@@H](C#N)[C@@H]1C[C@@](F)(Cl)N2", "relative_enthalpy_ev": 0.000}
{"isomer": "C#CC(=O)[C@@]1(Cl)NCC[C@H]1[C@@](N)(F)CCO", "relative_enthalpy_ev": 1.342}

C14H26N2O (±0.012 eV):

{"isomer": "C1CC[C@@H](CCCN2CC[C@@H]3NCC[C@@H]32)OC1", "relative_enthalpy_ev": 0.000}
{"isomer": "C1CC[C@@H](CCCN2CC[C@H]3NCC[C@H]32)OC1", "relative_enthalpy_ev": 0.102}
{"isomer": "C1CC[C@@H](CCCN2CC[C@@H]3NCC[C@H]32)OC1", "relative_enthalpy_ev": 0.551}
{"isomer": "C1CC[C@@H](CCCN2CC[C@H]3NCC[C@@H]32)OC1", "relative_enthalpy_ev": 0.578}

C6H6ClNO (±0.018 eV):

{"isomer": "OCc1cccc(Cl)n1", "relative_enthalpy_ev": 0.000}
{"isomer": "COc1cccc(Cl)n1", "relative_enthalpy_ev": 0.066}
{"isomer": "OCc1ccc(Cl)cn1", "relative_enthalpy_ev": 0.100}
{"isomer": "N=C(Cl)Cc1ccco1", "relative_enthalpy_ev": 0.696}
{"isomer": "C#CN1C[C@@H](Cl)CC1=O", "relative_enthalpy_ev": 1.532}
{"isomer": "C=Cc1cc(CCl)on1", "relative_enthalpy_ev": 1.812}
{"isomer": "C=CCc1cc(Cl)no1", "relative_enthalpy_ev": 2.003}
{"isomer": "C#CCC(=O)/N=C/CCl", "relative_enthalpy_ev": 2.159}

C6H9NOSi (±0.008 eV):

{"isomer": "N#CC/C=C/C(=O)C[SiH3]", "relative_enthalpy_ev": 0.000}
{"isomer": "N#CC/C=C\\C(=O)C[SiH3]", "relative_enthalpy_ev": 0.064}

C5H4ClNO (±0.016 eV):

{"isomer": "Oc1cccnc1Cl", "relative_enthalpy_ev": 0.000}
{"isomer": "Oc1cncc(Cl)c1", "relative_enthalpy_ev": 0.197}
{"isomer": "O=Cc1ccc(Cl)[nH]1", "relative_enthalpy_ev": 0.283}
{"isomer": "C=Cc1cc(Cl)no1", "relative_enthalpy_ev": 2.032}